## Conformers (computed, gas phase, atoms numbered as in the SMILES, hydrogens last, ±0.4 kJ/mol)

### OCC[C@H]1CC[C@@H]2CO[C@](F)(Cl)C[C@H]12

conformer: shape | energy above the lowest (kJ/mol)
1: H15-O1-C2-C3 179°; O1-C2-C3-C4 59°; C2-C3-C4-C5 60°; C6 on C7 equatorial; F11 on C10 equatorial; Cl12 on C10 axial; C4 on C14 axial | 0.0
2: H15-O1-C2-C3 -62°; O1-C2-C3-C4 -180°; C2-C3-C4-C5 64°; C6 on C7 equatorial; F11 on C10 equatorial; Cl12 on C10 axial; C4 on C14 axial | 0.2
3: H15-O1-C2-C3 -173°; O1-C2-C3-C4 -58°; C2-C3-C4-C5 -176°; C6 on C7 equatorial; F11 on C10 equatorial; Cl12 on C10 axial; C4 on C14 axial | 2.4
4: H15-O1-C2-C3 177°; O1-C2-C3-C4 59°; C2-C3-C4-C5 62° | 2.7
5: H15-O1-C2-C3 66°; O1-C2-C3-C4 59°; C2-C3-C4-C5 62° | 4.0

### OCC[C@H]1CC[C@H]2NCC[C@@]23CCO[C@H]3[C@@H](OC(F)(F)F)N1

1: H23-O1-C2-C3 -51°; O1-C2-C3-C4 76°; C2-C3-C4-C5 176°; C15-C16-O17-C18 -111°; C16-O17-C18-F19 -179°; hydrogen bond O1-H···N22 2.12 Å | 0.0
2: H23-O1-C2-C3 150°; O1-C2-C3-C4 -64°; C2-C3-C4-C5 172°; C15-C16-O17-C18 -107°; C16-O17-C18-F19 -64° | 2.6
3: H23-O1-C2-C3 174°; O1-C2-C3-C4 55°; C2-C3-C4-C5 56°; C15-C16-O17-C18 -143°; C16-O17-C18-F19 -174° | 9.5
4: H23-O1-C2-C3 -50°; O1-C2-C3-C4 70°; C2-C3-C4-C5 167°; C15-C16-O17-C18 -138°; C16-O17-C18-F19 -174°; hydrogen bond O1-H···N22 2.06 Å | 16.4
5: H23-O1-C2-C3 66°; O1-C2-C3-C4 56°; C2-C3-C4-C5 57°; C15-C16-O17-C18 58°; C16-O17-C18-F19 -76° | 21.3